Enthalpies of isomers of C10H12N4OS, calculated (gas phase, 298.15 K, machine-learned potential, ±0.7 kcal/mol):

isomer: ΔH relative to the lowest isomer listed (kcal/mol)
- N#C[C@]1(CNc2csnn2)CC[C@@H](C=O)C1: 0.0
- O/N=C\[C@H](CCc1cc[nH]c1)c1nncs1: 24.8
- COc1ccnnc1[C@H](SC)c1cnc[nH]1: 1.2